**Enthalpies of homolysis (calculated, gas phase, 298.15 K, some bonds left out, ±1.9 kJ/mol)**

**CC(=O)CC(O)CC=O**

| bond | radicals formed | enthalpy of homolysis (kJ/mol) |
| --- | --- | --- |
| C-C | CC(=O)C[CH]O + [CH2]C=O | 335 |
| C-C | [CH2]C(C)=O + O=CC[CH]O | 344 |
| C-C | [CH2]C(O)CC(C)=O + formyl radical ([CH]=O) | 356 |
| C-C | acetyl radical (C[C]=O) + [CH2]C(O)CC=O | 358 |
| C-C | methyl radical ([CH3]) + O=[C]CC(O)CC=O | 359 |
| C-H | CC(=O)CC(O)C[C]=O + hydrogen atom ([H]) | 375 |
| C-H | CC(=O)CC(O)[CH]C=O + hydrogen atom ([H]) | 387 |
| C-H | CC(=O)C[C](O)CC=O + hydrogen atom ([H]) | 391 |
| C-H | CC(=O)[CH]C(O)CC=O + hydrogen atom ([H]) | 394 |
| C-H | [CH2]C(=O)CC(O)CC=O + hydrogen atom ([H]) | 405 |
| C-O | CC(=O)C[CH]CC=O + hydroxyl radical ([OH]) | 409 |
| O-H | CC(=O)CC([O])CC=O + hydrogen atom ([H]) | 456 |

**CC(C)(C)C(O)CC=O**

| bond | radicals formed | enthalpy of homolysis (kJ/mol) |
| --- | --- | --- |
| C-C | CC(C)(C)[CH]O + [CH2]C=O | 340 |
| C-C | tert-butyl radical (C[C](C)C) + O=CC[CH]O | 348 |
| C-C | [CH2]C(O)C(C)(C)C + formyl radical ([CH]=O) | 357 |
| C-C | methyl radical ([CH3]) + C[C](C)C(O)CC=O | 366 |
| C-H | CC(C)(C)C(O)C[C]=O + hydrogen atom ([H]) | 376 |
| C-H | CC(C)(C)C(O)[CH]C=O + hydrogen atom ([H]) | 385 |
| C-H | CC(C)(C)[C](O)CC=O + hydrogen atom ([H]) | 393 |
| C-O | CC(C)(C)[CH]CC=O + hydroxyl radical ([OH]) | 408 |
| C-H | [CH2]C(C)(C)C(O)CC=O + hydrogen atom ([H]) | 425 |
| O-H | CC(C)(C)C([O])CC=O + hydrogen atom ([H]) | 451 |

**CC(C)C(O)CC=O**

| bond | radicals formed | enthalpy of homolysis (kJ/mol) |
| --- | --- | --- |
| C-C | CC(C)[CH]O + [CH2]C=O | 341 |
| C-C | isopropyl radical (C[CH]C) + O=CC[CH]O | 354 |
| C-C | [CH2]C(O)C(C)C + formyl radical ([CH]=O) | 358 |
| C-C | methyl radical ([CH3]) + C[CH]C(O)CC=O | 372 |
| C-H | CC(C)C(O)C[C]=O + hydrogen atom ([H]) | 376 |
| C-H | CC(C)C(O)[CH]C=O + hydrogen atom ([H]) | 389 |
| C-H | CC(C)[C](O)CC=O + hydrogen atom ([H]) | 394 |
| C-O | CC(C)[CH]CC=O + hydroxyl radical ([OH]) | 408 |
| C-H | C[C](C)C(O)CC=O + hydrogen atom ([H]) | 408 |
| C-H | [CH2]C(C)C(O)CC=O + hydrogen atom ([H]) | 424 |
| O-H | CC(C)C([O])CC=O + hydrogen atom ([H]) | 451 |

**COC(O)CC=O**

| bond | radicals formed | enthalpy of homolysis (kJ/mol) |
| --- | --- | --- |
| C-C | CO[CH]O + [CH2]C=O | 347 |
| C-C | [CH2]C(O)OC + formyl radical ([CH]=O) | 357 |
| C-O | methyl radical ([CH3]) + [O]C(O)CC=O | 357 |
| C-O | methoxy radical (C[O]) + O=CC[CH]O | 374 |
| C-H | COC(O)C[C]=O + hydrogen atom ([H]) | 375 |
| C-H | COC(O)[CH]C=O + hydrogen atom ([H]) | 395 |
| C-H | CO[C](O)CC=O + hydrogen atom ([H]) | 395 |
| C-H | [CH2]OC(O)CC=O + hydrogen atom ([H]) | 407 |
| C-O | CO[CH]CC=O + hydroxyl radical ([OH]) | 417 |
| O-H | COC([O])CC=O + hydrogen atom ([H]) | 449 |

**COCC(O)CC=O**

| bond | radicals formed | enthalpy of homolysis (kJ/mol) |
| --- | --- | --- |
| C-C | COC[CH]O + [CH2]C=O | 337 |
| C-O | methyl radical ([CH3]) + [O]CC(O)CC=O | 350 |
| C-C | [CH2]OC + O=CC[CH]O | 351 |
| C-C | [CH2]C(O)COC + formyl radical ([CH]=O) | 355 |
| C-O | methoxy radical (C[O]) + [CH2]C(O)CC=O | 364 |
| C-H | COCC(O)C[C]=O + hydrogen atom ([H]) | 377 |
| C-H | COCC(O)[CH]C=O + hydrogen atom ([H]) | 388 |
| C-H | COC[C](O)CC=O + hydrogen atom ([H]) | 394 |
| C-H | [CH2]OCC(O)CC=O + hydrogen atom ([H]) | 404 |
| C-H | CO[CH]C(O)CC=O + hydrogen atom ([H]) | 405 |
| C-O | COC[CH]CC=O + hydroxyl radical ([OH]) | 409 |
| O-H | COCC([O])CC=O + hydrogen atom ([H]) | 448 |

**CS(=O)C(O)CC=O**

| bond | radicals formed | enthalpy of homolysis (kJ/mol) |
| --- | --- | --- |
| C-S | C[S]=O + O=CC[CH]O | 217 |
| C-S | methyl radical ([CH3]) + O=CCC(O)[S]=O | 239 |
| C-C | CS(=O)[CH]O + [CH2]C=O | 330 |
| C-C | [CH2]C(O)S(C)=O + formyl radical ([CH]=O) | 350 |
| C-H | CS(=O)C(O)C[C]=O + hydrogen atom ([H]) | 377 |
| C-H | CS(=O)C(O)[CH]C=O + hydrogen atom ([H]) | 384 |
| C-H | CS(=O)[C](O)CC=O + hydrogen atom ([H]) | 390 |
| C-O | CS(=O)[CH]CC=O + hydroxyl radical ([OH]) | 404 |
| C-H | [CH2]S(=O)C(O)CC=O + hydrogen atom ([H]) | 428 |

**CSC(O)CC=O**

| bond | radicals formed | enthalpy of homolysis (kJ/mol) |
| --- | --- | --- |
| C-S | C[S] + O=CC[CH]O | 290 |
| C-S | methyl radical ([CH3]) + O=CCC(O)[S] | 311 |
| C-C | CS[CH]O + [CH2]C=O | 324 |
| C-C | [CH2]C(O)SC + formyl radical ([CH]=O) | 348 |
| C-H | CSC(O)C[C]=O + hydrogen atom ([H]) | 376 |
| C-O | CS[CH]CC=O + hydroxyl radical ([OH]) | 377 |
| C-H | CS[C](O)CC=O + hydrogen atom ([H]) | 379 |
| C-H | CSC(O)[CH]C=O + hydrogen atom ([H]) | 381 |
| C-H | [CH2]SC(O)CC=O + hydrogen atom ([H]) | 396 |
| O-H | CSC([O])CC=O + hydrogen atom ([H]) | 435 |

**N#CCC(O)CC=O**

| bond | radicals formed | enthalpy of homolysis (kJ/mol) |
| --- | --- | --- |
| C-C | [CH2]C#N + O=CC[CH]O | 337 |
| C-C | N#CC[CH]O + [CH2]C=O | 347 |
| C-C | [CH2]C(O)CC#N + formyl radical ([CH]=O) | 361 |
| C-H | N#CCC(O)C[C]=O + hydrogen atom ([H]) | 380 |
| C-H | N#CCC(O)[CH]C=O + hydrogen atom ([H]) | 394 |
| C-H | N#C[CH]C(O)CC=O + hydrogen atom ([H]) | 396 |
| C-H | N#CC[C](O)CC=O + hydrogen atom ([H]) | 397 |
| C-O | N#CC[CH]CC=O + hydroxyl radical ([OH]) | 410 |
| O-H | N#CCC([O])CC=O + hydrogen atom ([H]) | 456 |
| C-C | [C]#N + [CH2]C(O)CC=O | 511 |